Electron affinities of radicals, calculated (isolated molecules, 298.15 K, ±2 kJ/mol)

| radical | anion | electron affinity (kJ/mol) |
| --- | --- | --- |
| [CH2]C(=O)COCC(=O)O | [CH2-]C(=O)COCC(=O)O | 295.5 |
| CC(=O)CO[CH]C(=O)O | CC(=O)CO[CH-]C(=O)O | 172.8 |
| CC(=O)COCC([O])=O | CC(=O)COCC(=O)[O-] | 388.0 |
| CCOc1ccc(B(O)O)c(C([N]N)C2CC2)c1N | CCOc1ccc(B(O)O)c(C([N-]N)C2CC2)c1N | 113.9 |
| CCOc1ccc(B(O)O)c(C(NN)C2CC2)c1[NH] | CCOc1ccc(B(O)O)c(C(NN)C2CC2)c1[NH-] | 158.7 |
| [CH2]S(=O)(=O)c1ccc(S(C)(=O)=O)s1 | [CH2-]S(=O)(=O)c1ccc(S(C)(=O)=O)s1 | 281.9 |
| C=CCC([NH])(N)O | C=CCC([NH-])(N)O | 157.7 |
| C=CCC(N)(N)[O] | C=CCC(N)(N)[O-] | 233.7 |
| CCC1=CC(CC)=N[N]1 | CCc1cc(CC)[n-]n1 | 256.1 |